Bond strengths (calculated, gas phase, 298.15 K, some bonds left out, ±2 kJ/mol)

CCc1cnc2ccc(C(=O)Nc3cn[nH]c3)cc2c1F

bond,radicals formed,bond dissociation enthalpy (kJ/mol)
C-C,[CH3] (methyl radical) + [CH2]c1cnc2ccc(C(=O)Nc3cn[nH]c3)cc2c1F,324.0
C-C,[CH2]C (ethyl radical) + O=C(Nc1cn[nH]c1)c1ccc2nc[c]c(F)c2c1,445.4
C-C,CCc1cnc2cc[c]cc2c1F + O=[C]Nc1cn[nH]c1,429.4
C-N,CCc1cnc2ccc([C]=O)cc2c1F + [NH]c1cn[nH]c1,349.7
C-N,CCc1cnc2ccc(C([NH])=O)cc2c1F + [c]1cn[nH]c1,480.6
C-F,CCc1[c]c2cc(C(=O)Nc3cn[nH]c3)ccc2nc1 + [F] (fluorine atom),529.5
C-H,[CH2]Cc1cnc2ccc(C(=O)Nc3cn[nH]c3)cc2c1F + [H] (hydrogen atom),427.6
C-H,C[CH]c1cnc2ccc(C(=O)Nc3cn[nH]c3)cc2c1F + [H] (hydrogen atom),366.9
C-H,CCc1[c]nc2ccc(C(=O)Nc3cn[nH]c3)cc2c1F + [H] (hydrogen atom),444.6
C-H,CCc1cnc2[c]cc(C(=O)Nc3cn[nH]c3)cc2c1F + [H] (hydrogen atom),481.9
C-H,CCc1cnc2c[c]c(C(=O)Nc3cn[nH]c3)cc2c1F + [H] (hydrogen atom),463.3
N-H,CCc1cnc2ccc(C(=O)[N]c3cn[nH]c3)cc2c1F + [H] (hydrogen atom),383.5
C-H,CCc1cnc2ccc(C(=O)Nc3[c]n[nH]c3)cc2c1F + [H] (hydrogen atom),492.3
N-H,CCc1cnc2ccc(C(=O)NC3=C[N]N=C3)cc2c1F + [H] (hydrogen atom),419.9
C-H,CCc1cnc2ccc(C(=O)Nc3[c][nH]nc3)cc2c1F + [H] (hydrogen atom),505.9
C-H,CCc1cnc2ccc(C(=O)Nc3cn[nH]c3)[c]c2c1F + [H] (hydrogen atom),466.3

C=CC(OC(C)=O)S(C)=O

bond,radicals formed,bond dissociation enthalpy (kJ/mol)
C-C,[CH]=C (vinyl radical) + CC(=O)O[CH]S(C)=O,420.4
C-O,C=C[CH]S(C)=O + CC([O])=O,302.4
C-C,C=CC(O[C]=O)S(C)=O + [CH3] (methyl radical),397.1
C-S,C=C[CH]OC(C)=O + C[S]=O,151.0
C-S,C=CC(OC(C)=O)[S]=O + [CH3] (methyl radical),231.5
C-H,[CH]=CC(OC(C)=O)S(C)=O + [H] (hydrogen atom),468.7
C-H,C=[C]C(OC(C)=O)S(C)=O + [H] (hydrogen atom),455.7
C-H,C=C[C](OC(C)=O)S(C)=O + [H] (hydrogen atom),360.0
C-H,[CH2]C(=O)OC(C=C)S(C)=O + [H] (hydrogen atom),412.6
C-H,[CH2]S(=O)C(C=C)OC(C)=O + [H] (hydrogen atom),424.1

N#CC(NC(=O)c1ccccc1)C(F)(F)F

bond,radicals formed,bond dissociation enthalpy (kJ/mol)
C-C,[C]#N + O=C(N[CH]C(F)(F)F)c1ccccc1,443.9
C-N,N#C[CH]C(F)(F)F + [NH]C(=O)c1ccccc1,362.3
C-N,N#CC([NH])C(F)(F)F + O=[C]c1ccccc1,409.1
C-C,N#CC(N[C]=O)C(F)(F)F + [c]1ccccc1 (phenyl radical),434.9
C-C,N#C[CH]NC(=O)c1ccccc1 + F[C](F)F,329.2
C-F,N#CC(NC(=O)c1ccccc1)[C](F)F + [F] (fluorine atom),531.4
C-H,N#C[C](NC(=O)c1ccccc1)C(F)(F)F + [H] (hydrogen atom),384.9
N-H,N#CC([N]C(=O)c1ccccc1)C(F)(F)F + [H] (hydrogen atom),457.2
C-H,N#CC(NC(=O)c1[c]cccc1)C(F)(F)F + [H] (hydrogen atom),464.2
C-H,N#CC(NC(=O)c1c[c]ccc1)C(F)(F)F + [H] (hydrogen atom),474.0
C-H,N#CC(NC(=O)c1cc[c]cc1)C(F)(F)F + [H] (hydrogen atom),473.4

Cc1cccc2c1CCC(C(=O)C(N)=O)(N(C)C)C2

bond,radicals formed,bond dissociation enthalpy (kJ/mol)
C-C,[CH3] (methyl radical) + CN(C)C1(C(=O)C(N)=O)CCc2[c]cccc2C1,430.6
C-C,Cc1cccc2c1CC[C](N(C)C)C2 + NC(=O)[C]=O,324.4
C-C,Cc1cccc2c1CCC([C]=O)(N(C)C)C2 + N[C]=O,312.5
C-N,Cc1cccc2c1CCC(C(=O)[C]=O)(N(C)C)C2 + [NH2] (amino radical),404.5
C-N,Cc1cccc2c1CC[C](C(=O)C(N)=O)C2 + C[N]C,263.3
C-N,C[N]C1(C(=O)C(N)=O)CCc2c(C)cccc2C1 + [CH3] (methyl radical),315.8
C-H,[CH2]c1cccc2c1CCC(C(=O)C(N)=O)(N(C)C)C2 + [H] (hydrogen atom),374.9
C-H,Cc1[c]ccc2c1CCC(C(=O)C(N)=O)(N(C)C)C2 + [H] (hydrogen atom),470.9
C-H,Cc1c[c]cc2c1CCC(C(=O)C(N)=O)(N(C)C)C2 + [H] (hydrogen atom),471.4
C-H,Cc1cc[c]c2c1CCC(C(=O)C(N)=O)(N(C)C)C2 + [H] (hydrogen atom),471.4
C-H,Cc1cccc2c1[CH]CC(C(=O)C(N)=O)(N(C)C)C2 + [H] (hydrogen atom),356.7
C-H,Cc1cccc2c1C[CH]C(C(=O)C(N)=O)(N(C)C)C2 + [H] (hydrogen atom),410.1
N-H,Cc1cccc2c1CCC(C(=O)C([NH])=O)(N(C)C)C2 + [H] (hydrogen atom),460.2
C-H,[CH2]N(C)C1(C(=O)C(N)=O)CCc2c(C)cccc2C1 + [H] (hydrogen atom),371.8
C-H,Cc1cccc2c1CCC(C(=O)C(N)=O)(N(C)C)[CH]2 + [H] (hydrogen atom),358.3

NCc1cncc(Br)c1

bond,radicals formed,bond dissociation enthalpy (kJ/mol)
C-N,[NH2] (amino radical) + [CH2]c1cncc(Br)c1,308.5
C-C,[CH2]N + Brc1c[c]cnc1,402.7
C-Br,NCc1c[c]cnc1 + [Br] (bromine atom),342.1
N-H,[NH]Cc1cncc(Br)c1 + [H] (hydrogen atom),419.7
C-H,N[CH]c1cncc(Br)c1 + [H] (hydrogen atom),333.1
C-H,NCc1[c]ncc(Br)c1 + [H] (hydrogen atom),449.8
C-H,NCc1cn[c]c(Br)c1 + [H] (hydrogen atom),454.4
C-H,NCc1[c]c(Br)cnc1 + [H] (hydrogen atom),475.5

OB(O)C1C=CC=CC=C1

bond,radicals formed,bond dissociation enthalpy (kJ/mol)
B-O,[OH] (hydroxyl radical) + O[B]C1C=CC=CC=C1,628.8
C-B,O[B]O + [CH]1C=CC=CC=C1,322.3
O-H,[O]B(O)C1C=CC=CC=C1 + [H] (hydrogen atom),486.4
C-H,OB(O)[C]1C=CC=CC=C1 + [H] (hydrogen atom),299.6
C-H,OB(O)C1[C]=CC=CC=C1 + [H] (hydrogen atom),452.0
C-H,OB(O)C1C=[C]C=CC=C1 + [H] (hydrogen atom),447.6
C-H,OB(O)C1C=C[C]=CC=C1 + [H] (hydrogen atom),451.2

C=CCCC(C)OC(=O)CC(F)(F)F

bond,radicals formed,bond dissociation enthalpy (kJ/mol)
C-C,[CH]=C (vinyl radical) + [CH2]CC(C)OC(=O)CC(F)(F)F,424.3
C-C,[CH2]C=C (allyl radical) + [CH2]C(C)OC(=O)CC(F)(F)F,321.9
C-C,[CH2]CC=C + C[CH]OC(=O)CC(F)(F)F,380.2
C-C,C=CCC[CH]OC(=O)CC(F)(F)F + [CH3] (methyl radical),380.8
C-O,C=CCC[CH]C + [O]C(=O)CC(F)(F)F,394.2
C-O,C=CCCC(C)[O] + O=[C]CC(F)(F)F,426.4
C-C,C=CCCC(C)O[C]=O + [CH2]C(F)(F)F,386.8
C-C,[CH2]C(=O)OC(C)CCC=C + F[C](F)F,394.6
C-F,C=CCCC(C)OC(=O)C[C](F)F + [F] (fluorine atom),529.9
C-H,[CH]=CCCC(C)OC(=O)CC(F)(F)F + [H] (hydrogen atom),467.4
C-H,C=[C]CCC(C)OC(=O)CC(F)(F)F + [H] (hydrogen atom),450.7
C-H,C=C[CH]CC(C)OC(=O)CC(F)(F)F + [H] (hydrogen atom),362.5
C-H,C=CC[CH]C(C)OC(=O)CC(F)(F)F + [H] (hydrogen atom),420.3
C-H,C=CCC[C](C)OC(=O)CC(F)(F)F + [H] (hydrogen atom),419.4
C-H,[CH2]C(CCC=C)OC(=O)CC(F)(F)F + [H] (hydrogen atom),430.3
C-H,C=CCCC(C)OC(=O)[CH]C(F)(F)F + [H] (hydrogen atom),425.7

FCC=CS

bond,radicals formed,bond dissociation enthalpy (kJ/mol)
C-F,[F] (fluorine atom) + [CH2]C=CS,395.4
C-C,[CH2]F + [CH]=CS,427.4
C-S,[CH]=CCF + [SH] (sulfanyl radical),364.2
C-H,F[CH]C=CS + [H] (hydrogen atom),347.1
C-H,FC[C]=CS + [H] (hydrogen atom),462.6
C-H,FCC=[C]S + [H] (hydrogen atom),440.1
S-H,FCC=C[S] + [H] (hydrogen atom),338.1